## Electron affinities of radicals (computed, isolated molecules, 298.15 K, ±0.5 kcal/mol)

radical                     anion                        electron affinity (kcal/mol)
CCc1ccc(C[NH])cc1           CCc1ccc(C[NH-])cc1           22.4
CCc1ccc(C[O])cc1            CCc1ccc(C[O-])cc1            48.9
[CH2]C(=O)Oc1ccc(CC)cc1     [CH2-]C(=O)Oc1ccc(CC)cc1     49.4
[CH2]S(=O)(=O)c1ccc(CC)cc1  [CH2-]S(=O)(=O)c1ccc(CC)cc1  53.5
CCc1ccc([S])cc1             CCc1ccc([S-])cc1             52.8